Electron affinities of radicals, calculated (isolated molecules, 298.15 K, from a machine-learned potential, ±0.5 kcal/mol)

radical: anion, electron affinity (kcal/mol)
C[C]1CC(CO)CCC1=O: C[C-]1CC(CO)CCC1=O, 38.3
CC1CC(C[O])CCC1=O: CC1CC(C[O-])CCC1=O, 53.6
CC1CC(CO)C[CH]C1=O: CC1CC(CO)C[CH-]C1=O, 40.3
C[C]1CC(Cc2ccccc2)CCC1=O: C[C-]1CC(Cc2ccccc2)CCC1=O, 36.3
CC1CC(Cc2ccccc2)C[CH]C1=O: CC1CC(Cc2ccccc2)C[CH-]C1=O, 39.0
C[C]1CC(Cl)CCC1=O: C[C-]1CC(Cl)CCC1=O, 42.2
CC1CC(Cl)C[CH]C1=O: CC1CC(Cl)C[CH-]C1=O, 46.0
C[C]1CC(F)CCC1=O: C[C-]1CC(F)CCC1=O, 40.3
CC1CC(F)C[CH]C1=O: CC1CC(F)C[CH-]C1=O, 44.1
C[C]1CC(N(C)C)CCC1=O: C[C-]1CC(N(C)C)CCC1=O, 35.9
CC1CC(N(C)C)C[CH]C1=O: CC1CC(N(C)C)C[CH-]C1=O, 39.0
C[C]1CC(N)CCC1=O: C[C-]1CC(N)CCC1=O, 36.3
CC1CC([NH])CCC1=O: CC1CC([NH-])CCC1=O, 30.4
CC1CC(N)C[CH]C1=O: CC1CC(N)C[CH-]C1=O, 39.0
C[C]1CC(O)CCC1=O: C[C-]1CC(O)CCC1=O, 40.0
CC1CC([O])CCC1=O: CC1CC([O-])CCC1=O, 55.8
CC1CC(O)C[CH]C1=O: CC1CC(O)C[CH-]C1=O, 43.8
C[C]1CC(S(C)(=O)=O)CCC1=O: C[C-]1CC(S(C)(=O)=O)CCC1=O, 45.2
CC1C[C](S(C)(=O)=O)CCC1=O: CC1C[C-](S(C)(=O)=O)CCC1=O, 50.5
[CH2]S(=O)(=O)C1CCC(=O)C(C)C1: [CH2-]S(=O)(=O)C1CCC(=O)C(C)C1, 59.5
CC1CC(S(C)(=O)=O)C[CH]C1=O: CC1CC(S(C)(=O)=O)C[CH-]C1=O, 48.8
C[C]1CC([N+](=O)[O-])CCC1=O: C[C-]1CC([N+](=O)[O-])CCC1=O, 46.8
CC1CC([N+](=O)[O-])C[CH]C1=O: CC1CC([N+](=O)[O-])C[CH-]C1=O, 50.7
CC1C[CH]C(=O)C(C(F)(F)F)C1: CC1C[CH-]C(=O)C(C(F)(F)F)C1, 46.2
CC1CCC(=O)[C](C(F)(F)F)C1: CC1CCC(=O)[C-](C(F)(F)F)C1, 56.3
CC1C[CH]C(=O)C(C(N)=O)C1: CC1C[CH-]C(=O)C(C(N)=O)C1, 51.5
CC1CCC(=O)[C](C(N)=O)C1: CC1CCC(=O)[C-](C(N)=O)C1, 59.6
CC1CCC(=O)C(C([NH])=O)C1: CC1CCC(=O)C(C([NH-])=O)C1, 75.1
CC1C[CH]C(=O)C(C)C1: CC1C[CH-]C(=O)C(C)C1, 37.5
C[C]1CC(C)CCC1=O: C[C-]1CC(C)CCC1=O, 34.2